## Bond dissociation enthalpies (computed, isolated molecules, 298.15 K, some bonds left out, ±0.5 kcal/mol)

### COC(=O)c1nc2ccc(O)cc2[nH]1

bond: radicals formed; bond dissociation enthalpy (kcal/mol)
C-H: COC(=O)c1nc2[c]cc(O)cc2[nH]1 + [H]; 114.9
C-H: COC(=O)c1nc2ccc(O)[c]c2[nH]1 + [H]; 114.8
C-H: COC(=O)c1nc2c[c]c(O)cc2[nH]1 + [H]; 113.6
C-O: COC(=O)c1nc2cc[c]cc2[nH]1 + [OH]; 111.3
C-C: CO[C]=O + Oc1ccc2n[c][nH]c2c1; 110.6
C-O: C[O] + O=[C]c1nc2ccc(O)cc2[nH]1; 101.7
N-H: COC(=O)C1=Nc2ccc(O)cc2[N]1 + [H]; 100.3
C-H: [CH2]OC(=O)c1nc2ccc(O)cc2[nH]1 + [H]; 99.4
C-O: [CH3] + [O]C(=O)c1nc2ccc(O)cc2[nH]1; 90.2
O-H: COC(=O)c1nc2ccc([O])cc2[nH]1 + [H]; 84.9

### COC1CCCC1N(C)C

C-H: COC1CC[CH]C1N(C)C + [H]; 98.4
C-H: COC1[CH]CCC1N(C)C + [H]; 98.1
C-H: COC1C[CH]CC1N(C)C + [H]; 97.6
C-H: CO[C]1CCCC1N(C)C + [H]; 95.9
C-H: [CH2]OC1CCCC1N(C)C + [H]; 95.4
C-H: [CH2]N(C)C1CCCC1OC + [H]; 93.3
C-H: COC1CCC[C]1N(C)C + [H]; 89.7
C-O: C[O] + CN(C)C1[CH]CCC1; 85.4
C-N: COC1[CH]CCC1 + C[N]C; 78.1
C-N: C[N]C1CCCC1OC + [CH3]; 78.0

### O=C(O)CC=CO

C-O: [CH]=CCC(=O)O + [OH]; 112.0
C-H: O=C(O)C[C]=CO + [H]; 111.6
C-O: O=[C]CC=CO + [OH]; 110.8
C-H: O=C(O)CC=[C]O + [H]; 109.6
C-C: [CH2]C(=O)O + [CH]=CO; 100.4
O-H: [O]C=CCC(=O)O + [H]; 84.8
C-C: O=[C]O + [CH2]C=CO; 78.7
C-H: O=C(O)[CH]C=CO + [H]; 75.0